Computed bond dissociation enthalpies (isolated molecules, 298.15 K, from a machine-learned potential, ±2 kJ/mol):

O=C(O)c1ccnc([N+](=O)[O-])c1

| bond | radicals formed | bond dissociation enthalpy (kJ/mol) |
| --- | --- | --- |
| C-N | O=C(O)c1c[c]ncc1 + O=[N+][O-] | 274.3 |
| C-C | O=[C]O + O=[N+]([O-])c1c[c]ccn1 | 437.3 |
| C-H | O=C(O)c1c[c]nc([N+](=O)[O-])c1 + [H] | 458.6 |
| C-O | O=[C]c1ccnc([N+](=O)[O-])c1 + [OH] | 464.5 |
| O-H | [O]C(=O)c1ccnc([N+](=O)[O-])c1 + [H] | 467.0 |
| C-H | O=C(O)c1[c]cnc([N+](=O)[O-])c1 + [H] | 484.9 |
| C-H | O=C(O)c1[c]c([N+](=O)[O-])ncc1 + [H] | 487.7 |

O=Cc1cc(C(=O)O)ccn1

| bond | radicals formed | bond dissociation enthalpy (kJ/mol) |
| --- | --- | --- |
| C-H | O=[C]c1cc(C(=O)O)ccn1 + [H] | 391.6 |
| C-C | [CH]=O + O=C(O)c1c[c]ncc1 | 392.7 |
| C-C | O=Cc1c[c]ccn1 + O=[C]O | 436.2 |
| C-H | O=Cc1cc(C(=O)O)c[c]n1 + [H] | 455.1 |
| C-O | O=[C]c1ccnc(C=O)c1 + [OH] | 463.0 |
| O-H | [O]C(=O)c1ccnc(C=O)c1 + [H] | 464.6 |
| C-H | O=Cc1cc(C(=O)O)[c]cn1 + [H] | 482.4 |
| C-H | O=Cc1[c]c(C(=O)O)ccn1 + [H] | 487.3 |

O=Cc1cc(C2CC2)ccn1

| bond | radicals formed | bond dissociation enthalpy (kJ/mol) |
| --- | --- | --- |
| C-H | O=[C]c1cc(C2CC2)ccn1 + [H] | 390.9 |
| C-C | [CH]=O + [c]1cc(C2CC2)ccn1 | 395.5 |
| C-H | O=Cc1cc([C]2CC2)ccn1 + [H] | 414.6 |
| C-H | O=Cc1cc(C2CC2)c[c]n1 + [H] | 451.7 |
| C-H | O=Cc1cc(C2[CH]C2)ccn1 + [H] | 455.6 |
| C-H | O=Cc1cc(C2CC2)[c]cn1 + [H] | 473.8 |
| C-C | O=Cc1c[c]ccn1 + [CH]1CC1 | 476.4 |
| C-H | O=Cc1[c]c(C2CC2)ccn1 + [H] | 479.1 |

O=Cc1cc(Cc2ccccc2)ccn1

| bond | radicals formed | bond dissociation enthalpy (kJ/mol) |
| --- | --- | --- |
| C-H | O=Cc1cc([CH]c2ccccc2)ccn1 + [H] | 349.0 |
| C-C | O=Cc1c[c]ccn1 + [CH2]c1ccccc1 | 381.5 |
| C-C | [CH2]c1ccnc(C=O)c1 + [c]1ccccc1 | 383.9 |
| C-H | O=[C]c1cc(Cc2ccccc2)ccn1 + [H] | 390.4 |
| C-C | [CH]=O + [c]1cc(Cc2ccccc2)ccn1 | 394.1 |
| C-H | O=Cc1cc(Cc2ccccc2)c[c]n1 + [H] | 452.1 |
| C-H | O=Cc1cc(Cc2[c]cccc2)ccn1 + [H] | 471.4 |
| C-H | O=Cc1cc(Cc2c[c]ccc2)ccn1 + [H] | 471.6 |
| C-H | O=Cc1cc(Cc2cc[c]cc2)ccn1 + [H] | 473.0 |
| C-H | O=Cc1cc(Cc2ccccc2)[c]cn1 + [H] | 475.8 |
| C-H | O=Cc1[c]c(Cc2ccccc2)ccn1 + [H] | 481.3 |

O=Cc1cc(Cl)ccn1

| bond | radicals formed | bond dissociation enthalpy (kJ/mol) |
| --- | --- | --- |
| C-H | O=[C]c1cc(Cl)ccn1 + [H] | 391.9 |
| C-C | [CH]=O + Clc1c[c]ncc1 | 392.0 |
| C-Cl | O=Cc1c[c]ccn1 + [Cl] | 400.6 |
| C-H | O=Cc1cc(Cl)c[c]n1 + [H] | 453.7 |
| C-H | O=Cc1cc(Cl)[c]cn1 + [H] | 483.1 |
| C-H | O=Cc1[c]c(Cl)ccn1 + [H] | 489.5 |

O=Cc1cc(F)ccn1

| bond | radicals formed | bond dissociation enthalpy (kJ/mol) |
| --- | --- | --- |
| C-H | O=[C]c1cc(F)ccn1 + [H] | 392.5 |
| C-C | [CH]=O + Fc1c[c]ncc1 | 392.9 |
| C-H | O=Cc1cc(F)c[c]n1 + [H] | 454.5 |
| C-H | O=Cc1cc(F)[c]cn1 + [H] | 486.3 |
| C-H | O=Cc1[c]c(F)ccn1 + [H] | 493.0 |
| C-F | O=Cc1c[c]ccn1 + [F] | 527.2 |

O=Cc1cc(S)ccn1

| bond | radicals formed | bond dissociation enthalpy (kJ/mol) |
| --- | --- | --- |
| S-H | O=Cc1cc([S])ccn1 + [H] | 355.9 |
| C-S | O=Cc1c[c]ccn1 + [SH] | 368.5 |
| C-H | O=[C]c1cc(S)ccn1 + [H] | 391.7 |
| C-C | [CH]=O + Sc1c[c]ncc1 | 393.3 |
| C-H | O=Cc1cc(S)c[c]n1 + [H] | 453.2 |
| C-H | O=Cc1cc(S)[c]cn1 + [H] | 477.1 |
| C-H | O=Cc1[c]c(S)ccn1 + [H] | 482.2 |

O=Cc1ccnc(-c2ccccc2)c1

| bond | radicals formed | bond dissociation enthalpy (kJ/mol) |
| --- | --- | --- |
| C-H | O=[C]c1ccnc(-c2ccccc2)c1 + [H] | 382.2 |
| C-C | [CH]=O + [c]1ccnc(-c2ccccc2)c1 | 404.5 |
| C-H | O=Cc1c[c]nc(-c2ccccc2)c1 + [H] | 448.3 |
| C-H | O=Cc1ccnc(-c2[c]cccc2)c1 + [H] | 467.2 |
| C-H | O=Cc1[c]c(-c2ccccc2)ncc1 + [H] | 469.6 |
| C-H | O=Cc1ccnc(-c2c[c]ccc2)c1 + [H] | 471.3 |
| C-H | O=Cc1ccnc(-c2cc[c]cc2)c1 + [H] | 472.4 |
| C-H | O=Cc1[c]cnc(-c2ccccc2)c1 + [H] | 478.3 |
| C-C | O=Cc1c[c]ncc1 + [c]1ccccc1 | 479.5 |